**Computed enthalpies of homolysis (isolated molecules, 298.15 K, ±0.6 kcal/mol)**

OB(O)c1ncco1

bond: radicals formed | enthalpy of homolysis (kcal/mol)
B-O: hydroxyl radical ([OH]) + O[B]c1ncco1 | 146.9
C-B: O[B]O + [c]1ncco1 | 121.5
O-H: [O]B(O)c1ncco1 + hydrogen atom ([H]) | 114.2
C-H: OB(O)c1n[c]co1 + hydrogen atom ([H]) | 118.6
C-H: OB(O)c1nc[c]o1 + hydrogen atom ([H]) | 120.6

CSc1cccc(NC(=O)CC(C)C)c1

C-S: methyl radical ([CH3]) + CC(C)CC(=O)Nc1cccc([S])c1 | 68.0
C-S: C[S] + CC(C)CC(=O)Nc1c[c]ccc1 | 87.1
C-N: CSc1c[c]ccc1 + CC(C)CC([NH])=O | 110.9
C-N: CSc1cccc([NH])c1 + CC(C)C[C]=O | 83.9
C-C: CSc1cccc(N[C]=O)c1 + [CH2]C(C)C | 88.2
C-C: [CH2]C(=O)Nc1cccc(SC)c1 + isopropyl radical (C[CH]C) | 84.6
C-C: C[CH]CC(=O)Nc1cccc(SC)c1 + methyl radical ([CH3]) | 89.2
C-H: [CH2]Sc1cccc(NC(=O)CC(C)C)c1 + hydrogen atom ([H]) | 94.5
C-H: CSc1[c]ccc(NC(=O)CC(C)C)c1 + hydrogen atom ([H]) | 114.1
C-H: CSc1c[c]cc(NC(=O)CC(C)C)c1 + hydrogen atom ([H]) | 112.7
C-H: CSc1cc[c]c(NC(=O)CC(C)C)c1 + hydrogen atom ([H]) | 113.8
N-H: CSc1cccc([N]C(=O)CC(C)C)c1 + hydrogen atom ([H]) | 96.6
C-H: CSc1cccc(NC(=O)[CH]C(C)C)c1 + hydrogen atom ([H]) | 94.0
C-H: CSc1cccc(NC(=O)C[C](C)C)c1 + hydrogen atom ([H]) | 97.0
C-H: [CH2]C(C)CC(=O)Nc1cccc(SC)c1 + hydrogen atom ([H]) | 101.7
C-H: CSc1[c]c(NC(=O)CC(C)C)ccc1 + hydrogen atom ([H]) | 112.0

COC(=O)c1ccc2c(c1)SC(Br)C2

C-O: methyl radical ([CH3]) + [O]C(=O)c1ccc2c(c1)SC(Br)C2 | 87.9
C-O: methoxy radical (C[O]) + O=[C]c1ccc2c(c1)SC(Br)C2 | 100.7
C-C: CO[C]=O + BrC1Cc2cc[c]cc2S1 | 108.0
C-Br: COC(=O)c1ccc2c(c1)S[CH]C2 + bromine atom ([Br]) | 61.1
C-H: [CH2]OC(=O)c1ccc2c(c1)SC(Br)C2 + hydrogen atom ([H]) | 99.3
C-H: COC(=O)c1[c]cc2c(c1)SC(Br)C2 + hydrogen atom ([H]) | 114.3
C-H: COC(=O)c1c[c]c2c(c1)SC(Br)C2 + hydrogen atom ([H]) | 113.2
C-H: COC(=O)c1[c]c2c(cc1)CC(Br)S2 + hydrogen atom ([H]) | 114.6
C-H: COC(=O)c1ccc2c(c1)S[C](Br)C2 + hydrogen atom ([H]) | 92.4
C-H: COC(=O)c1ccc2c(c1)SC(Br)[CH]2 + hydrogen atom ([H]) | 83.4

C1CCC2CCC2NC1

C-H: [CH]1CCC2CCC2NC1 + hydrogen atom ([H]) | 98.1
C-H: [CH]1CCNC2CCC2C1 + hydrogen atom ([H]) | 97.7
C-H: [CH]1CCCNC2CCC12 + hydrogen atom ([H]) | 97.3
C-H: C1CC[C]2CCC2NC1 + hydrogen atom ([H]) | 97.1
C-H: [CH]1CC2NCCCCC12 + hydrogen atom ([H]) | 99.5
C-H: [CH]1CC2CCCCNC12 + hydrogen atom ([H]) | 100.3
C-H: C1CCC2CC[C]2NC1 + hydrogen atom ([H]) | 90.8
N-H: C1CCC2CCC2[N]C1 + hydrogen atom ([H]) | 92.6
C-H: [CH]1CCCC2CCC2N1 + hydrogen atom ([H]) | 91.1

CC(C)COC(=O)C=CC(N)=O

C-C: methyl radical ([CH3]) + C[CH]COC(=O)C=CC(N)=O | 89.3
C-C: isopropyl radical (C[CH]C) + [CH2]OC(=O)C=CC(N)=O | 88.3
C-O: [CH2]C(C)C + NC(=O)C=CC([O])=O | 91.5
C-O: CC(C)C[O] + NC(=O)C=C[C]=O | 100.8
C-C: CC(C)CO[C]=O + [CH]=CC(N)=O | 104.4
C-C: [CH]=CC(=O)OCC(C)C + N[C]=O | 99.8
C-N: CC(C)COC(=O)C=C[C]=O + amino radical ([NH2]) | 92.0
C-H: [CH2]C(C)COC(=O)C=CC(N)=O + hydrogen atom ([H]) | 102.1
C-H: C[C](C)COC(=O)C=CC(N)=O + hydrogen atom ([H]) | 97.6
C-H: CC(C)[CH]OC(=O)C=CC(N)=O + hydrogen atom ([H]) | 98.0
C-H: CC(C)COC(=O)[C]=CC(N)=O + hydrogen atom ([H]) | 110.0
C-H: CC(C)COC(=O)C=[C]C(N)=O + hydrogen atom ([H]) | 111.5
N-H: CC(C)COC(=O)C=CC([NH])=O + hydrogen atom ([H]) | 112.5

CSC1CCC(N(C)C)C1

C-S: methyl radical ([CH3]) + CN(C)C1CCC([S])C1 | 73.9
C-S: C[S] + CN(C)C1C[CH]CC1 | 69.9
C-N: CSC1C[CH]CC1 + C[N]C | 76.9
C-N: C[N]C1CCC(SC)C1 + methyl radical ([CH3]) | 78.2
C-H: [CH2]SC1CCC(N(C)C)C1 + hydrogen atom ([H]) | 93.4
C-H: CS[C]1CCC(N(C)C)C1 + hydrogen atom ([H]) | 90.1
C-H: CSC1[CH]CC(N(C)C)C1 + hydrogen atom ([H]) | 95.4
C-H: CSC1C[CH]C(N(C)C)C1 + hydrogen atom ([H]) | 97.9
C-H: CSC1CC[C](N(C)C)C1 + hydrogen atom ([H]) | 90.0
C-H: [CH2]N(C)C1CCC(SC)C1 + hydrogen atom ([H]) | 93.3
C-H: CSC1[CH]C(N(C)C)CC1 + hydrogen atom ([H]) | 97.5

C=CC(OCC=CC(=C)C)C1CC1

C-C: vinyl radical ([CH]=C) + C=C(C)C=CCO[CH]C1CC1 | 95.2
C-O: C=C[CH]C1CC1 + C=C(C)C=CC[O] | 70.9
C-O: C=CC([O])C1CC1 + [CH2]C=CC(=C)C | 67.0
C-C: [CH2]OC(C=C)C1CC1 + [CH]=CC(=C)C | 97.7
C-C: [CH]=CCOC(C=C)C1CC1 + C=[C]C | 113.7
C-C: C=[C]C=CCOC(C=C)C1CC1 + methyl radical ([CH3]) | 91.8
C-C: C=C[CH]OCC=CC(=C)C + [CH]1CC1 | 80.8
C-H: [CH]=CC(OCC=CC(=C)C)C1CC1 + hydrogen atom ([H]) | 111.1
C-H: C=[C]C(OCC=CC(=C)C)C1CC1 + hydrogen atom ([H]) | 108.7
C-H: C=C[C](OCC=CC(=C)C)C1CC1 + hydrogen atom ([H]) | 80.0
C-H: C=CC(O[CH]C=CC(=C)C)C1CC1 + hydrogen atom ([H]) | 77.5
C-H: C=CC(OC[C]=CC(=C)C)C1CC1 + hydrogen atom ([H]) | 109.0
C-H: C=CC(OCC=[C]C(=C)C)C1CC1 + hydrogen atom ([H]) | 102.9
C-H: [CH]=C(C)C=CCOC(C=C)C1CC1 + hydrogen atom ([H]) | 112.6
C-H: [CH2]C(=C)C=CCOC(C=C)C1CC1 + hydrogen atom ([H]) | 90.8
C-H: C=CC(OCC=CC(=C)C)[C]1CC1 + hydrogen atom ([H]) | 107.7
C-H: C=CC(OCC=CC(=C)C)C1[CH]C1 + hydrogen atom ([H]) | 108.6

CC(C)c1cccc(C(=O)CC(N)=O)c1

C-C: methyl radical ([CH3]) + C[CH]c1cccc(C(=O)CC(N)=O)c1 | 76.8
C-C: isopropyl radical (C[CH]C) + NC(=O)CC(=O)c1c[c]ccc1 | 101.7
C-C: CC(C)c1c[c]ccc1 + NC(=O)C[C]=O | 100.0
C-C: CC(C)c1cccc([C]=O)c1 + [CH2]C(N)=O | 82.0
C-C: [CH2]C(=O)c1cccc(C(C)C)c1 + N[C]=O | 83.0
C-N: CC(C)c1cccc(C(=O)C[C]=O)c1 + amino radical ([NH2]) | 101.7
C-H: [CH2]C(C)c1cccc(C(=O)CC(N)=O)c1 + hydrogen atom ([H]) | 102.3
C-H: C[C](C)c1cccc(C(=O)CC(N)=O)c1 + hydrogen atom ([H]) | 86.7
C-H: CC(C)c1[c]ccc(C(=O)CC(N)=O)c1 + hydrogen atom ([H]) | 112.6
C-H: CC(C)c1c[c]cc(C(=O)CC(N)=O)c1 + hydrogen atom ([H]) | 112.6
C-H: CC(C)c1cc[c]c(C(=O)CC(N)=O)c1 + hydrogen atom ([H]) | 112.6
C-H: CC(C)c1cccc(C(=O)[CH]C(N)=O)c1 + hydrogen atom ([H]) | 91.6
N-H: CC(C)c1cccc(C(=O)CC([NH])=O)c1 + hydrogen atom ([H]) | 114.4
C-H: CC(C)c1[c]c(C(=O)CC(N)=O)ccc1 + hydrogen atom ([H]) | 111.6